## Proton affinities of CP(CN)c1ccoc1, calculated (isolated molecules, 298.15 K, from a machine-learned potential, ±0.5 kcal/mol)

ion formed,atom,proton affinity (kcal/mol)
C[PH+](CN)c1ccoc1,P,228.2
CP(C[NH3+])c1ccoc1,N,222.2